## Isomers, computed (gas phase, 298.15 K, ±1 kJ/mol)

### C7H14N2O2

isomer,enthalpy above the lowest of these (kJ/mol)
ON[C@@H]1[C@@H](O)[C@@H]2CNCC[C@@H]21,0.0
ON[C@@H]1[C@H](O)[C@@H]2CNCC[C@@H]21,3.5
ON[C@@H]1[C@@H](O)[C@@H]2CNCC[C@H]21,19.1
ON[C@@H]1[C@@H](O)[C@H]2CNCC[C@@H]21,39.7

### C5H10O2Si

isomer,enthalpy above the lowest of these (kJ/mol)
CC#CCO[SiH2]OC,0.0
C=C(C)CO[SiH2]C=O,43.7
C=CCCO[SiH2]C=O,56.2
O=C[C@@H](C[SiH3])[C@@H]1CO1,176.8
C#CCOCOC[SiH3],302.8

### C6H8N2O

isomer,enthalpy above the lowest of these (kJ/mol)
N#CC/C=C\CC(N)=O,0.0
N#CC/C=C/CC(N)=O,2.8

### C9H14N2O

isomer,enthalpy above the lowest of these (kJ/mol)
CC(C)(C)/C=N/C(=O)CCC#N,0.0
CC(C)(C)/C=N\C(=O)CCC#N,12.4

### C4H2ClFS

isomer,enthalpy above the lowest of these (kJ/mol)
Fc1cscc1Cl,0.0
Fc1ccc(Cl)s1,20.2

### C9H7F4NO

isomer,enthalpy above the lowest of these (kJ/mol)
O/N=C(\F)Cc1ccc(C(F)(F)F)cc1,0.0
O/N=C(/F)Cc1ccc(C(F)(F)F)cc1,3.7